# Isomers (calculated, gas phase, 298.15 K, machine-learned potential, ±3 kJ/mol)

## C11H15N7O3S

isomer,relative enthalpy (kJ/mol)
C[C@](NN)(c1cccc(O)n1)[C@](O)(/C=N/O)Sc1ncn[nH]1,0
OCOc1nnsc1/N=N/c1nnc([C@H](O)C2CCCC2)[nH]1,39

## C12H11ClO2

isomer,relative enthalpy (kJ/mol)
O=C(O)[C@H]1CCC=C1c1ccc(Cl)cc1,0
O=C(O)C1=CCC[C@H]1c1ccc(Cl)cc1,3
C=C(/C=C/CC(=O)O)c1ccc(Cl)cc1,60
O=C(O)/C=C/[C@H]1C[C@@H]1c1ccc(Cl)cc1,91
O[C@H](Cc1ccc(Cl)cc1)c1ccco1,94
O=C(O)/C(=C/c1ccc(Cl)cc1)C1CC1,98
CC(=O)CC(=C=O)Cc1ccc(Cl)cc1,115
CC(=O)O[C@H]1C=C(c2ccc(Cl)cc2)C1,117
COC(=O)C1=C[C@H](c2ccc(Cl)cc2)C1,149
C#CC[C@H](OC(C)=O)c1ccc(Cl)cc1,160
C#C[C@H](Cc1ccc(Cl)cc1)OC(C)=O,168
C#C[C@H](O)CC(=O)Cc1ccc(Cl)cc1,216

## C3H4BF2N3O2

isomer,relative enthalpy (kJ/mol)
OB(OC(F)F)n1cncn1,0
OB(O)n1cc(C(F)F)nn1,53

## C10H19N3S

isomer,relative enthalpy (kJ/mol)
C1CN[C@H]2NCC[C@H]3SCNC[C@]23C1,0
C1C[C@H]2NC[C@@H]3CSCN[C@H]3[C@@H]2CN1,8
C1CC[C@]23NCC[C@H]2NCN[C@@H]3SC1,33
NN[C@H]1CC[C@@H](/N=C/C2CCCC2)S1,104
C1CC(/N=N/C2CCSCC2)CCN1,113
S[C@H]1CCC[C@H](/N=C/C2CNNC2)C1,120